Isomers, calculated (isolated molecules, 298.15 K):

C12H18N4OS (±3 kJ/mol)

isomer                                            ΔH relative to the lowest isomer listed (kJ/mol)
CN(C)[C@@H]1[C@@H]2CN[C@@H]2C[C@H]1C(=O)Cc1ncns1  127.7
O=C(N[C@@H]1CC[C@H]2CCCC[C@@H]2C1)c1nnns1         0.0
c1cnc(CN[C@@H]2O[C@H]3NCCCC[C@H]3S2)nc1           36.6
c1nncc(OC[C@@H]2C[C@H]3NCCC[C@@H]3CS2)n1          100.2
c1cnc(CS[C@@H]2C[C@@H]3CNCOC[C@@H]3N2)nc1         66.9

C11H18ClN5OS2 (±1.3 kJ/mol)

isomer                                                ΔH relative to the lowest isomer listed (kJ/mol)
CO[C@@H]1C[C@@H](NN)[C@H](S)[C@](Cl)(CSc2cnnnc2)C1    10.2
CO[C@@H]1C[C@H](NN)[C@@H](S)[C@@](Cl)(CSc2cnnnc2)C1   4.4
CO[C@@H]1C[C@@H](NN)[C@@H](S)[C@@](Cl)(CSc2cnnnc2)C1  3.6
CO[C@@H]1C[C@H](NN)[C@H](S)[C@@](Cl)(CSc2cnnnc2)C1    0.0

C7H12N4O4S (±1.1 kJ/mol)

isomer                                                ΔH relative to the lowest isomer listed (kJ/mol)
N#CO[C@@H]1[C@@H](N)[C@H]([N+](=O)[O-])CCS[C@H]1NO    11.6
N#CO[C@@H]1[C@@H](N)[C@@H]([N+](=O)[O-])CCS[C@@H]1NO  0.0
N#CO[C@@H]1[C@@H](N)[C@@H]([N+](=O)[O-])CCS[C@H]1NO   2.3
N#CO[C@@H]1[C@H](N)[C@@H]([N+](=O)[O-])CCS[C@@H]1NO   0.2